Calculated enthalpies of isomers (isolated molecules, 298.15 K)

**C9H13F3 (±0.9 kJ/mol)**

{"isomer": "CC(C)/C(=C\\C(F)(F)F)C1CC1", "delta_h_relative_to_the_lowest_isomer_listed_kj_per_mol": 0}
{"isomer": "CC(C)/C(=C/C(F)(F)F)C1CC1", "delta_h_relative_to_the_lowest_isomer_listed_kj_per_mol": 1}

**C7H13NO2 (±0.8 kJ/mol)**

{"isomer": "CN(C)[C@@H](O)/C=C/[C@H]1CO1", "delta_h_relative_to_the_lowest_isomer_listed_kj_per_mol": 0}
{"isomer": "CN(C)[C@@H](O)/C=C/[C@@H]1CO1", "delta_h_relative_to_the_lowest_isomer_listed_kj_per_mol": 3}
{"isomer": "CN(C)[C@@H](O)/C=C\\[C@@H]1CO1", "delta_h_relative_to_the_lowest_isomer_listed_kj_per_mol": 8}
{"isomer": "CN(C)[C@@H](O)/C=C\\[C@H]1CO1", "delta_h_relative_to_the_lowest_isomer_listed_kj_per_mol": 11}

**C4H7NO2 (±0.7 kJ/mol)**

{"isomer": "N/C=C\\C(=O)CO", "delta_h_relative_to_the_lowest_isomer_listed_kj_per_mol": 0}
{"isomer": "N/C=C/C(=O)CO", "delta_h_relative_to_the_lowest_isomer_listed_kj_per_mol": 19}

**C6H7F2N (±0.8 kJ/mol)**

{"isomer": "C/C(=C\\C(F)F)CC#N", "delta_h_relative_to_the_lowest_isomer_listed_kj_per_mol": 0}
{"isomer": "C/C(=C/C(F)F)CC#N", "delta_h_relative_to_the_lowest_isomer_listed_kj_per_mol": 2}

**C22H28N2 (±1.4 kJ/mol)**

{"isomer": "C[C@@H](c1ccc2ccnnc2c1)[C@@H]1C[C@@H]2CCCCC[C@@]23CC[C@@H]13", "delta_h_relative_to_the_lowest_isomer_listed_kj_per_mol": 0}
{"isomer": "C[C@@H](c1ccc2ccnnc2c1)[C@@H]1C[C@@H]2CCCCC[C@@]23CC[C@H]13", "delta_h_relative_to_the_lowest_isomer_listed_kj_per_mol": 103}
{"isomer": "C[C@@H](c1ccc2ccnnc2c1)[C@@H]1C[C@@H]2CCCCC[C@]23CC[C@@H]13", "delta_h_relative_to_the_lowest_isomer_listed_kj_per_mol": 138}
{"isomer": "C[C@@H](c1ccc2ccnnc2c1)[C@@H]1C[C@H]2CCCCC[C@@]23CC[C@H]13", "delta_h_relative_to_the_lowest_isomer_listed_kj_per_mol": 148}

**C15H17FN3OP (±4 kJ/mol)**

{"isomer": "CCc1cc(P(C)C)ccc1C(=O)Nc1ccc(F)nn1", "delta_h_relative_to_the_lowest_isomer_listed_kj_per_mol": 0}
{"isomer": "CP(C)c1cnc2c(C(=O)N3NCC[C@@H]3F)cccc2c1", "delta_h_relative_to_the_lowest_isomer_listed_kj_per_mol": 10}